## Computed bonds broken and formed (isolated molecules, 298.15 K, bond dissociation enthalpies in kcal/mol, machine-learned potential, ±0.5 kcal/mol)

O=C1CCCC1 (cyclopentanone) + ClCl (chlorine) -> O=C1CCCC1Cl + Cl (hydrogen chloride); broken C-H in O=C1CCCC1 (cyclopentanone) 91.8, Cl-Cl in ClCl (chlorine) 57.8; formed C-Cl in O=C1CCCC1Cl 74.2, H-Cl in Cl (hydrogen chloride) 103.0; ΔH 149.6 - 177.2 = -27.6 kcal/mol